## Heats of reaction, computed (gas phase, 298.15 K, machine-learned potential, ±0.6 kcal/mol)

reaction	type	reaction enthalpy (kcal/mol)	Gibbs energy of reaction (kcal/mol)
CSCSCC#N + OO (hydrogen peroxide) -> CSCS(=O)CC#N + O (water)	oxidation of the sulfur atom with hydrogen peroxide	-50.4	-48.9
CSCSCC(=O)O + ClCl (chlorine) -> CSC(Cl)SCC(=O)O + Cl (hydrogen chloride)	chlorination of a saturated carbon	-26.5	-25.8
CSCSCC(C)C + OO (hydrogen peroxide) -> CSCS(=O)CC(C)C + O (water)	oxidation of the sulfur atom with hydrogen peroxide	-51.3	-49.9
CSCSCC(F)(F)F + ClCl (chlorine) -> CSCSC(Cl)C(F)(F)F + Cl (hydrogen chloride)	chlorination of a saturated carbon	-23.2	-22.5
CSCSCC(N)=O + C (methane) -> CC(N)=O (acetamide) + CSCSC	exchange of groups with methane	2.8	-0.6
CSCSCC1CC1 + [H][H] (hydrogen) -> CSCSCC(C)C	opening of the three-membered ring with hydrogen	-37.3	-29.3